Deprotonation enthalpies of C=C(C)C(O)S, computed (isolated molecules, 298.15 K, machine-learned potential, ±0.018 eV):

ion formed: atom | deprotonation enthalpy (eV)
C=C(C)C(O)[S-]: S | 14.846